**Proton affinities, computed (isolated molecules, 298.15 K, ±0.02 eV)**

CC(=O)CC1CC1=O:

ion formed: atom | proton affinity (eV)
CC(=[OH+])CC1CC1=O: O | 8.868

CC(=O)NC1CC1=O:

CC(=[OH+])NC1CC1=O: O | 9.190